Heats of reaction, calculated (isolated molecules, 298.15 K, from a machine-learned potential, ±3 kJ/mol)

reaction: type, reaction enthalpy (kJ/mol), Gibbs energy of reaction (kJ/mol)
COc1ccnc(Br)n1 + O[N+](=O)[O-] = COc1nc(Br)ncc1[N+](=O)[O-] + O: nitration of the aromatic ring with nitric acid, -87.9, -82.7
COc1ccnc(Br)n1 + ClCl = COc1nc(Br)ncc1Cl + Cl: chlorination of the aromatic ring, -107.3, -105.3